Proton affinities of CN(CC(F)(F)F)C(=O)CC(=O)O (calculated, gas phase, 298.15 K, ±0.6 kcal/mol)

| ion formed | atom | proton affinity (kcal/mol) |
| --- | --- | --- |
| CN(CC(F)(F)F)C(=[OH+])CC(=O)O | O | 214.6 |